Reaction thermochemistry, computed (gas phase, 298.15 K, machine-learned potential, ±2 kJ/mol):

reaction: heat of reaction (kJ/mol) | ΔG (kJ/mol) | log10 K
NC(=O)c1cocc1F + chlorine (ClCl) -> NC(=O)c1c(F)coc1Cl + hydrogen chloride (Cl): -103 | -100 | 17.6
C=CC(C=O)SC + bromine (BrBr) -> CSC(C=O)C(Br)CBr: -117 | -65 | 11.4
CCCOC(=O)CN + water (O) -> 1-propanol (CCCO) + glycine (NCC(=O)O): 20 | 15 | -2.5
CCC=CCC1CC1 + water (O) -> CCC(O)CCC1CC1: -43 | 5 | -0.8
NC(F)C(=O)NCBr + hydrogen chloride (Cl) -> NC(F)C(=O)NCCl + hydrogen bromide (Br): 9 | 9 | -1.5
CC(N)CCS + methane (C) -> CCCS + ethylamine (CCN): 27 | 16 | -2.8